**Acidities (computed, gas phase, 298.15 K, machine-learned potential, ±0.5 kcal/mol)**

C=CCCCCOC(C)=O:

ion formed,atom,deprotonation enthalpy (kcal/mol)
C=CCCCCOC([CH2-])=O,C,370.3

CS(=O)(=O)OCc1ccc(C#N)cc1:

ion formed,atom,deprotonation enthalpy (kcal/mol)
[CH2-]S(=O)(=O)OCc1ccc(C#N)cc1,C,352.6